**Conformers (computed, isolated molecules, atoms numbered as in the SMILES, hydrogens last, from a machine-learned potential, ±0.1 kcal/mol)**

C=CCc1cccc(Cc2ccco2)c1

{"conformer": "1", "shape": "C1-C2-C3-C4 0°; C2-C3-C4-C5 88°; C7-C8-C9-C10 -86°; C8-C9-C10-C11 -4°", "energy_above_the_lowest_kcal_per_mol": 0.00}
{"conformer": "2", "shape": "C1-C2-C3-C4 1°; C2-C3-C4-C5 -88°; C7-C8-C9-C10 -80°; C8-C9-C10-C11 1°", "energy_above_the_lowest_kcal_per_mol": 0.05}
{"conformer": "3", "shape": "C1-C2-C3-C4 -119°; C2-C3-C4-C5 -110°; C7-C8-C9-C10 -91°; C8-C9-C10-C11 0°", "energy_above_the_lowest_kcal_per_mol": 0.14}
{"conformer": "4", "shape": "C1-C2-C3-C4 -119°; C2-C3-C4-C5 -105°; C7-C8-C9-C10 97°; C8-C9-C10-C11 0°", "energy_above_the_lowest_kcal_per_mol": 0.18}
{"conformer": "5", "shape": "C1-C2-C3-C4 -120°; C2-C3-C4-C5 -104°; C7-C8-C9-C10 -89°; C8-C9-C10-C11 0°", "energy_above_the_lowest_kcal_per_mol": 0.19}

C=CCc1cccc(OC)c1

{"conformer": "1", "shape": "C1-C2-C3-C4 -119°; C2-C3-C4-C5 -126°; C7-C8-O9-C10 -180°", "energy_above_the_lowest_kcal_per_mol": 0.00}
{"conformer": "2", "shape": "C1-C2-C3-C4 1°; C2-C3-C4-C5 -92°; C7-C8-O9-C10 179°", "energy_above_the_lowest_kcal_per_mol": 0.15}
{"conformer": "3", "shape": "C1-C2-C3-C4 1°; C2-C3-C4-C5 88°; C7-C8-O9-C10 1°", "energy_above_the_lowest_kcal_per_mol": 0.20}
{"conformer": "4", "shape": "C1-C2-C3-C4 120°; C2-C3-C4-C5 -59°; C7-C8-O9-C10 0°", "energy_above_the_lowest_kcal_per_mol": 0.22}
{"conformer": "5", "shape": "C1-C2-C3-C4 -121°; C2-C3-C4-C5 -97°; C7-C8-O9-C10 0°", "energy_above_the_lowest_kcal_per_mol": 0.45}